Reaction enthalpies from bond strengths (calculated, isolated molecules, 298.15 K, bond dissociation enthalpies in kJ/mol, machine-learned potential, ±2 kJ/mol):

CC(=O)OC(O)CCCO + CCl -> CCCC(O)OC(C)=O + OCCl; broken C-C in CC(=O)OC(O)CCCO 363.6, C-Cl in CCl 349.7; formed C-C in CCCC(O)OC(C)=O 375.1, C-Cl in OCCl 348.1; ΔH 713.3 - 723.2 = -9.9 kJ/mol